**Computed conformers (gas phase, atoms numbered as in the SMILES, hydrogens last, from a machine-learned potential, ±0.1 kcal/mol)**

**O=C(O)C[C@H](NF)C(=O)O**

| conformer | shape | energy above the lowest (kcal/mol) |
| --- | --- | --- |
| 1 | O1-C2-O3-H11 1°; O1-C2-C4-C5 21°; C2-C4-C5-N6 -158°; C4-C5-N6-F7 -65°; C4-C5-C8-O9 164° | 0.00 |
| 2 | O1-C2-O3-H11 0°; O1-C2-C4-C5 -26°; C2-C4-C5-N6 -75°; C4-C5-N6-F7 -73°; C4-C5-C8-O9 -13° | 0.30 |
| 3 | O1-C2-O3-H11 0°; O1-C2-C4-C5 -30°; C2-C4-C5-N6 -73°; C4-C5-N6-F7 -67°; C4-C5-C8-O9 156° | 0.66 |
| 4 | O1-C2-O3-H11 0°; O1-C2-C4-C5 -2°; C2-C4-C5-N6 63°; C4-C5-N6-F7 51°; C4-C5-C8-O9 -38°; hydrogen bond N6-H···O1 2.27 Å | 1.05 |
| 5 | O1-C2-O3-H11 2°; O1-C2-C4-C5 -152°; C2-C4-C5-N6 -171°; C4-C5-N6-F7 -71°; C4-C5-C8-O9 -9° | 1.36 |

**O=C(c1ccccc1)[C@H]1CCC[C@@H](B(O)O)CN1**

| conformer | shape | energy above the lowest (kcal/mol) |
| --- | --- | --- |
| 1 | O1-C2-C3-C4 -158°; O1-C2-C9-C10 -121°; C12-C13-B14-O15 -100°; C13-B14-O15-H32 -2°; C13-B14-O16-H33 2°; hydrogen bond O16-H···N18 2.04 Å | 0.00 |
| 2 | O1-C2-C3-C4 -15°; O1-C2-C9-C10 115°; C12-C13-B14-O15 8°; C13-B14-O15-H32 1°; C13-B14-O16-H33 -179° | 2.54 |
| 3 | O1-C2-C3-C4 14°; O1-C2-C9-C10 -28°; C12-C13-B14-O15 -37°; C13-B14-O15-H32 3°; C13-B14-O16-H33 -2° | 4.78 |
| 4 | O1-C2-C3-C4 -170°; O1-C2-C9-C10 -26°; C12-C13-B14-O15 -168°; C13-B14-O15-H32 -178°; C13-B14-O16-H33 179° | 4.79 |
| 5 | O1-C2-C3-C4 -16°; O1-C2-C9-C10 -8°; C12-C13-B14-O15 5°; C13-B14-O15-H32 179°; C13-B14-O16-H33 -177° | 4.87 |

**C=C(C)[C@H]1C(=O)NC(=O)[C@@H]1C(F)F**

| conformer | shape | energy above the lowest (kcal/mol) |
| --- | --- | --- |
| 1 | C1-C2-C4-C5 130°; C8-C10-C11-F12 179° | 0.00 |
| 2 | C1-C2-C4-C5 -93°; C8-C10-C11-F12 -63° | 0.24 |
| 3 | C1-C2-C4-C5 128°; C8-C10-C11-F12 65° | 2.59 |
| 4 | C1-C2-C4-C5 -96°; C8-C10-C11-F12 -56° | 2.71 |
| 5 | C1-C2-C4-C5 -94°; C8-C10-C11-F12 -177° | 2.89 |

**CC(=O)N[C@H]1CC[C@H](C)C[C@H]1Cc1ccccc1**

| conformer | shape | energy above the lowest (kcal/mol) |
| --- | --- | --- |
| 1 | C1-C2-N4-C5 174°; C2-N4-C5-C6 158°; C10-C11-C12-C13 -170°; C11-C12-C13-C14 60°; N4 on C5 equatorial; C9 on C8 equatorial; C12 on C11 axial | 0.00 |
| 2 | C1-C2-N4-C5 -177°; C2-N4-C5-C6 157°; C10-C11-C12-C13 -61°; C11-C12-C13-C14 -70°; N4 on C5 equatorial; C9 on C8 equatorial; C12 on C11 axial | 0.43 |
| 3 | C1-C2-N4-C5 -175°; C2-N4-C5-C6 106°; C10-C11-C12-C13 -57°; C11-C12-C13-C14 106°; N4 on C5 equatorial; C9 on C8 equatorial; C12 on C11 axial | 1.26 |
| 4 | C1-C2-N4-C5 -178°; C2-N4-C5-C6 89°; C10-C11-C12-C13 -170°; C11-C12-C13-C14 86°; N4 on C5 axial; C9 on C8 axial; C12 on C11 equatorial | 1.46 |
| 5 | C1-C2-N4-C5 175°; C2-N4-C5-C6 84°; C10-C11-C12-C13 63°; C11-C12-C13-C14 -77°; N4 on C5 axial; C9 on C8 axial; C12 on C11 equatorial | 2.41 |